Bonds broken and formed, computed (isolated molecules, 298.15 K, bond dissociation enthalpies in kJ/mol, ±1.9 kJ/mol)

CCCSCSC + N (ammonia) → CCCSCN + CS (methanethiol): ΔH 34.9 kJ/mol
  broken: C-S in CCCSCSC 278.0, N-H in N (ammonia) 448.6
  formed: C-N in CCCSCN 331.4, S-H in CS (methanethiol) 360.3